Calculated bond dissociation enthalpy by substituent (gas phase, 298.15 K, machine-learned potential, ±0.6 kcal/mol)

substituent,molecule,product,bond dissociation enthalpy (kcal/mol)
silyl,NC(=O)C(Br)C[SiH3],NC(=O)[CH]C[SiH3] + [Br],61.9
bromo,NC(=O)C(Br)CBr,NC(=O)[CH]CBr + [Br],62.0
H,CC(Br)C(N)=O,C[CH]C(N)=O + [Br],63.9
4-(trifluoromethyl)phenyl,NC(=O)C(Br)Cc1ccc(C(F)(F)F)cc1,NC(=O)[CH]Cc1ccc(C(F)(F)F)cc1 + [Br],64.6
benzyl,NC(=O)C(Br)CCc1ccccc1,NC(=O)[CH]CCc1ccccc1 + [Br],65.0
methyl,CCC(Br)C(N)=O,CC[CH]C(N)=O + [Br],65.0
hydroxy,NC(=O)C(Br)CO,NC(=O)[CH]CO + [Br],65.8